Vibrations (computed, gas phase, harmonic):

c1ccc2c(c1)CCCC[C@@H]1CCCC[C@]21S[C@@H]1COCCCS1, C21H30OS2:

Harmonic vibrations (cm^-1): 14, 30, 45, 70, 95, 115, 118, 136, 156, 164, 181, 206, 228, 230, 250, 263, 280, 291, 299, 317, 330, 337, 356, 383, 388, 411, 431, 458, 484, 487, 506, 516, 538, 544, 548, 611, 631, 654, 670, 686, 743, 764, 779, 790, 793, 810, 820, 840, 845, 864, 865, 884, 887, 916, 920, 927, 949, 966, 968, 984, 991, 997, 999, 1017, 1040, 1051, 1063, 1068, 1077, 1082, 1088, 1092, 1120, 1123, 1142, 1152, 1156, 1173, 1184, 1192, 1200, 1210, 1220, 1223, 1230, 1237, 1249, 1264, 1268, 1295, 1301, 1311, 1312, 1315, 1324, 1330, 1336, 1337, 1349, 1367, 1370, 1377, 1387, 1390, 1391, 1399, 1401, 1408, 1413, 1418, 1461, 1470, 1477, 1480, 1489, 1490, 1491, 1493, 1497, 1508, 1509, 1514, 1521, 1533, 1618, 1643, 2993, 3006, 3011, 3019, 3020, 3024, 3026, 3026, 3033, 3041, 3044, 3060, 3062, 3062, 3070, 3073, 3078, 3078, 3088, 3088, 3091, 3092, 3099, 3100, 3109, 3134, 3168, 3184, 3202, 3229
Zero-point energy: 298.4 kcal/mol
Entropy at 298.15 K (vibrations below 60 cm^-1 counted as 60): 632.5 J/(mol K)
Rotational constants (GHz): 0.312, 0.184, 0.145

c1ccc2c(c1)CCCC[C@@H]1CCCC[C@]21S[C@H]1COCCCS1, C21H30OS2:

Harmonic vibrations (cm^-1): 18, 41, 60, 66, 84, 98, 113, 136, 162, 175, 193, 195, 215, 234, 244, 258, 264, 286, 295, 308, 315, 324, 349, 370, 384, 399, 431, 458, 481, 486, 495, 516, 540, 549, 562, 605, 652, 663, 669, 684, 730, 760, 770, 781, 792, 804, 822, 845, 851, 860, 865, 876, 883, 912, 920, 922, 950, 966, 968, 983, 987, 996, 997, 1002, 1032, 1056, 1060, 1069, 1081, 1083, 1085, 1102, 1118, 1133, 1139, 1155, 1157, 1179, 1183, 1195, 1197, 1215, 1219, 1219, 1225, 1235, 1248, 1267, 1276, 1294, 1304, 1312, 1312, 1313, 1325, 1332, 1337, 1340, 1347, 1365, 1368, 1377, 1386, 1387, 1392, 1393, 1401, 1404, 1411, 1413, 1462, 1471, 1474, 1482, 1483, 1491, 1493, 1494, 1501, 1511, 1512, 1522, 1524, 1535, 1612, 1646, 2997, 3005, 3016, 3020, 3021, 3028, 3033, 3037, 3041, 3044, 3052, 3052, 3062, 3065, 3074, 3076, 3077, 3081, 3086, 3089, 3094, 3097, 3098, 3107, 3129, 3164, 3169, 3186, 3204, 3222
Zero-point energy: 298.4 kcal/mol
Entropy at 298.15 K (vibrations below 60 cm^-1 counted as 60): 636.9 J/(mol K)
Rotational constants (GHz): 0.293, 0.193, 0.166

N#C[C@@H]1CCN(Br)C1, C5H7BrN2:

Harmonic vibrations (cm^-1): 50, 127, 159, 232, 317, 340, 509, 528, 549, 617, 674, 807, 864, 936, 956, 999, 1005, 1060, 1077, 1132, 1212, 1237, 1255, 1308, 1316, 1340, 1344, 1377, 1484, 1495, 1508, 2291, 3050, 3058, 3090, 3098, 3142, 3153, 3158
Zero-point energy: 74.1 kcal/mol
Entropy at 298.15 K (vibrations below 60 cm^-1 counted as 60): 372.7 J/(mol K)
Rotational constants (GHz): 3.727, 0.741, 0.703

CC(C)/C=N\Cc1ccc(N)cc1, C11H16N2:

Harmonic vibrations (cm^-1): 34, 40, 62, 101, 141, 211, 223, 246, 268, 270, 309, 339, 360, 403, 414, 429, 465, 514, 574, 631, 650, 654, 721, 791, 829, 836, 856, 862, 928, 936, 937, 948, 976, 983, 999, 1015, 1035, 1097, 1136, 1143, 1188, 1197, 1199, 1224, 1249, 1302, 1326, 1332, 1341, 1354, 1365, 1400, 1410, 1424, 1469, 1494, 1496, 1509, 1514, 1519, 1558, 1633, 1657, 1675, 1709, 3025, 3028, 3030, 3056, 3073, 3077, 3101, 3109, 3115, 3121, 3162, 3170, 3180, 3192, 3564, 3665
Zero-point energy: 158.1 kcal/mol
Entropy at 298.15 K (vibrations below 60 cm^-1 counted as 60): 475.1 J/(mol K)
Rotational constants (GHz): 1.454, 0.465, 0.419

CS(=O)(=O)[C@@H]1CNC[C@@H]2[C@@H](CC3CCCCC3)CN[C@H](S)[C@@H]21, C16H30N2O2S2:

Harmonic vibrations (cm^-1): 22, 46, 50, 65, 84, 116, 127, 137, 147, 155, 182, 210, 220, 233, 244, 261, 276, 293, 295, 312, 325, 330, 334, 347, 392, 412, 420, 448, 466, 474, 493, 504, 527, 536, 574, 590, 627, 673, 727, 763, 774, 791, 798, 806, 818, 858, 863, 870, 888, 890, 908, 912, 932, 951, 962, 967, 973, 981, 992, 1003, 1016, 1045, 1054, 1067, 1084, 1093, 1109, 1112, 1121, 1134, 1140, 1162, 1167, 1174, 1178, 1180, 1196, 1211, 1231, 1237, 1266, 1269, 1279, 1290, 1294, 1296, 1315, 1318, 1326, 1332, 1339, 1351, 1353, 1360, 1366, 1369, 1374, 1380, 1386, 1387, 1389, 1392, 1395, 1400, 1404, 1414, 1420, 1461, 1463, 1485, 1490, 1490, 1492, 1494, 1496, 1501, 1503, 1505, 1509, 1513, 2707, 2972, 2973, 3003, 3004, 3006, 3008, 3011, 3014, 3016, 3019, 3020, 3022, 3050, 3054, 3059, 3061, 3070, 3071, 3074, 3079, 3082, 3087, 3105, 3109, 3144, 3164, 3172, 3501, 3536
Zero-point energy: 289.0 kcal/mol
Entropy at 298.15 K (vibrations below 60 cm^-1 counted as 60): 632.8 J/(mol K)
Rotational constants (GHz): 0.365, 0.155, 0.133

CS(=O)(=O)[C@@H]1CNC[C@H]2[C@@H](CC3CCCCC3)CN[C@@H](S)[C@H]21, C16H30N2O2S2:

Harmonic vibrations (cm^-1): 25, 38, 42, 62, 69, 102, 112, 131, 163, 185, 192, 202, 210, 234, 242, 252, 266, 275, 299, 308, 331, 340, 365, 375, 411, 428, 443, 459, 485, 504, 507, 514, 542, 550, 557, 562, 602, 640, 740, 756, 771, 779, 794, 800, 804, 850, 864, 892, 903, 908, 930, 934, 950, 965, 969, 975, 982, 996, 1000, 1018, 1047, 1056, 1062, 1074, 1075, 1096, 1110, 1121, 1130, 1143, 1148, 1151, 1158, 1170, 1177, 1194, 1205, 1224, 1230, 1234, 1250, 1269, 1282, 1290, 1294, 1300, 1308, 1310, 1330, 1335, 1342, 1347, 1350, 1354, 1362, 1371, 1374, 1379, 1387, 1388, 1390, 1392, 1400, 1406, 1413, 1415, 1431, 1461, 1462, 1480, 1482, 1484, 1488, 1491, 1492, 1496, 1499, 1510, 1517, 1525, 2525, 2989, 2990, 2997, 3001, 3001, 3003, 3003, 3010, 3015, 3018, 3022, 3030, 3041, 3043, 3045, 3058, 3060, 3065, 3065, 3069, 3073, 3075, 3080, 3091, 3127, 3166, 3174, 3496, 3557
Zero-point energy: 289.0 kcal/mol
Entropy at 298.15 K (vibrations below 60 cm^-1 counted as 60): 633.6 J/(mol K)
Rotational constants (GHz): 0.333, 0.156, 0.128